Reaction thermochemistry, computed (gas phase, 298.15 K, machine-learned potential, ±0.6 kcal/mol)

reaction: reaction enthalpy (kcal/mol)
CC(C)CC1CC1 + ethylamine, CCN ⇌ CC(C)(CN)CC1CC1 + methane, C: -5.1
CC(C)(CN)CC1(Cl)CC1 + hydrogen chloride, Cl ⇌ CC(C)(CN)CC1CC1 + chlorine, ClCl: 29.3
CCCCC(C)(C)CN ⇌ CC(C)(CN)CC1CC1 + hydrogen, [H][H]: 35.3
CC(CN)(CCl)CC1CC1 + hydrogen chloride, Cl ⇌ CC(C)(CN)CC1CC1 + chlorine, ClCl: 29.3
CC(C)(CN)CC(O)O ⇌ CC(C)(CN)CC=O + water, O: 8.5
CC(C)(CN)CC(=O)O + water, O ⇌ CC(C)(CN)CC=O + hydrogen peroxide, OO: 89.7
CC(C)(CC=O)C(N)Cl + hydrogen chloride, Cl ⇌ CC(C)(CN)CC=O + chlorine, ClCl: 33.9
CC(C)(CN)CC=NO + water, O ⇌ CC(C)(CN)CC=O + hydroxylamine, NO: 13.8
CC(C)CN + CCCN ⇌ CC(C)(CN)CCN + methane, C: -4.6
CC(C)(C)CN + ethylamine, CCN ⇌ CC(C)(CN)CCN + methane, C: -2.0
CC(CN)(CCl)CCN + hydrogen chloride, Cl ⇌ CC(C)(CN)CCN + chlorine, ClCl: 28.8
CC(C)(CN)C(Cl)CN + hydrogen chloride, Cl ⇌ CC(C)(CN)CCN + chlorine, ClCl: 32.2